Conformers, computed (gas phase, atoms numbered as in the SMILES, hydrogens last, ±0.1 kcal/mol)

CS[C@@H]1C[C@H](C(C)(C)C)CC[C@@H]1S

| conformer | shape | ΔE (kcal/mol) |
| --- | --- | --- |
| 1 | C1-S2-C3-C4 178°; C4-C5-C6-C7 -62°; C11-C12-S13-H35 41°; S2 on C3 equatorial; C6 on C5 equatorial; S13 on C12 axial | 0.00 |
| 2 | C1-S2-C3-C4 -74°; C4-C5-C6-C7 -62°; C11-C12-S13-H35 172°; S2 on C3 equatorial; C6 on C5 equatorial; S13 on C12 axial | 0.00 |
| 3 | C1-S2-C3-C4 -73°; C4-C5-C6-C7 -62°; C11-C12-S13-H35 63°; S2 on C3 equatorial; C6 on C5 equatorial; S13 on C12 axial | 0.98 |
| 4 | C1-S2-C3-C4 38°; C4-C5-C6-C7 177°; C11-C12-S13-H35 -51°; S2 on C3 equatorial; C6 on C5 equatorial; S13 on C12 axial | 1.43 |
| 5 | C1-S2-C3-C4 42°; C4-C5-C6-C7 -62°; C11-C12-S13-H35 61°; S2 on C3 equatorial; C6 on C5 equatorial; S13 on C12 axial | 1.86 |

CS[C@@H]1C[C@H](C(C)(C)C)CC[C@H]1S

| conformer | shape | ΔE (kcal/mol) |
| --- | --- | --- |
| 1 | C1-S2-C3-C4 -79°; C4-C5-C6-C7 177°; C11-C12-S13-H35 173°; S2 on C3 equatorial; C6 on C5 equatorial; S13 on C12 equatorial | 0.00 |
| 2 | C1-S2-C3-C4 -74°; C4-C5-C6-C7 -63°; C11-C12-S13-H35 -36°; S2 on C3 equatorial; C6 on C5 equatorial; S13 on C12 equatorial | 1.03 |
| 3 | C1-S2-C3-C4 -141°; C4-C5-C6-C7 58°; C11-C12-S13-H35 -41°; S2 on C3 equatorial; C6 on C5 equatorial; S13 on C12 equatorial | 1.47 |
| 4 | C1-S2-C3-C4 78°; C4-C5-C6-C7 58°; C11-C12-S13-H35 76°; S2 on C3 equatorial; C6 on C5 equatorial; S13 on C12 equatorial | 1.72 |
| 5 | C1-S2-C3-C4 -166°; C4-C5-C6-C7 66°; C11-C12-S13-H35 -58° | 4.74 |

CS[C@@H]1C[C@@H](C(C)C)CC[C@@H]1Cl

| conformer | shape | ΔE (kcal/mol) |
| --- | --- | --- |
| 1 | C1-S2-C3-C4 -140°; C4-C5-C6-C7 -59°; S2 on C3 axial; C6 on C5 equatorial; Cl12 on C11 equatorial | 0.00 |
| 2 | C1-S2-C3-C4 -139°; C4-C5-C6-C7 56°; S2 on C3 axial; C6 on C5 equatorial; Cl12 on C11 equatorial | 0.06 |
| 3 | C1-S2-C3-C4 -140°; C4-C5-C6-C7 -169°; S2 on C3 axial; C6 on C5 equatorial; Cl12 on C11 equatorial | 0.11 |
| 4 | C1-S2-C3-C4 -78°; C4-C5-C6-C7 -59°; S2 on C3 axial; C6 on C5 equatorial; Cl12 on C11 equatorial | 1.18 |
| 5 | C1-S2-C3-C4 -77°; C4-C5-C6-C7 57°; S2 on C3 axial; C6 on C5 equatorial; Cl12 on C11 equatorial | 1.27 |

CS[C@@H]1C[C@@H](C(C)C)CC[C@H]1Cl

| conformer | shape | ΔE (kcal/mol) |
| --- | --- | --- |
| 1 | C1-S2-C3-C4 -159°; C4-C5-C6-C7 -59°; S2 on C3 axial; C6 on C5 equatorial; Cl12 on C11 axial | 0.00 |
| 2 | C1-S2-C3-C4 -158°; C4-C5-C6-C7 57°; S2 on C3 axial; C6 on C5 equatorial; Cl12 on C11 axial | 0.00 |
| 3 | C1-S2-C3-C4 -74°; C4-C5-C6-C7 -59°; S2 on C3 axial; C6 on C5 equatorial; Cl12 on C11 axial | 0.68 |
| 4 | C1-S2-C3-C4 -73°; C4-C5-C6-C7 57°; S2 on C3 axial; C6 on C5 equatorial; Cl12 on C11 axial | 0.69 |
| 5 | C1-S2-C3-C4 37°; C4-C5-C6-C7 58°; S2 on C3 axial; C6 on C5 equatorial; Cl12 on C11 axial | 4.18 |